Electron affinities of radicals, calculated (isolated molecules, 298.15 K, ±0.5 kcal/mol)

radical	anion	electron affinity (kcal/mol)
[C]#CC1CCNCN1	[C-]#CC1CCNCN1	71.7
C#CC1CC[N]CN1	C#CC1CC[N-]CN1	28.3
C#CC1CCNC[N]1	C#CC1CCNC[N-]1	31.0